**Computed reaction energies (gas phase, 298.15 K, ±1.7 to 4 kJ/mol)**

reaction: type | ΔH (kJ/mol) | Gibbs energy of reaction (kJ/mol) | log10 K
O=C(O)c1cc(-c2ccccc2)ccc1C1CC1 + chlorine (ClCl) ⇌ O=C(O)c1cc(-c2ccccc2)ccc1C1CC1Cl + hydrogen chloride (Cl): chlorination of a saturated carbon | -120.7 | -116.1 | 20.3
CSC=N + hydrogen peroxide (OO) ⇌ CS(=O)C=N + water (O): oxidation of the sulfur atom with hydrogen peroxide | -205.9 | -196.5 | 34.4
CC(N)(O)[SiH3] ⇌ C=C(N)[SiH3] + water (O): loss of water | 35.8 | -11.6 | 2.0
CC(C)CC(O)CC(N)=O + chlorine (ClCl) ⇌ CC(C)CC(O)(Cl)CC(N)=O + hydrogen chloride (Cl): chlorination of a saturated carbon | -147.7 | -141.3 | 24.7
C=CC(OC#N)C(C)=O + chlorine (ClCl) ⇌ C=CC(OC#N)C(=O)CCl + hydrogen chloride (Cl): chlorination of a saturated carbon | -96.0 | -94.4 | 16.5
COC(=O)c1cocc1[N+](=O)[O-] + water (O) ⇌ methanol (CO) + O=C(O)c1cocc1[N+](=O)[O-]: hydrolysis of the C(=O)-O bond | 15.2 | 13.0 | -2.3
C=CCNC(=O)Nc1cccs1 + hydrogen bromide (Br) ⇌ O=C(NCCCBr)Nc1cccs1: addition of hydrogen bromide to the C=C bond | -74.1 | -30.9 | 5.4
COC1CCN(F)C1 + chlorine (ClCl) ⇌ COC1CC(Cl)N(F)C1 + hydrogen chloride (Cl): chlorination of a saturated carbon | -121.2 | -118.5 | 20.8
COC(O)(Cc1cccs1)C1CO1 + chlorine (ClCl) ⇌ COC(O)(Cc1sccc1Cl)C1CO1 + hydrogen chloride (Cl): chlorination of the aromatic ring | -111.4 | -109.0 | 19.1
COc1cnnnc1 + chlorine (ClCl) ⇌ ClCOc1cnnnc1 + hydrogen chloride (Cl): chlorination of a saturated carbon | -118.4 | -116.1 | 20.3